Deprotonation enthalpies, calculated (isolated molecules, 298.15 K, from a machine-learned potential, ±0.02 eV):

Oc1cscc1C1CC1:

| ion formed | atom | deprotonation enthalpy (eV) |
| --- | --- | --- |
| [O-]c1cscc1C1CC1 | O | 15.085 |

Oc1cscc1Cc1ccccc1:

| ion formed | atom | deprotonation enthalpy (eV) |
| --- | --- | --- |
| [O-]c1cscc1Cc1ccccc1 | O | 14.965 |